Effects of one substituent, calculated (gas phase, 298.15 K, from a machine-learned potential, ±2 kJ/mol)

Bond dissociation enthalpy

substituent: molecule; product; bond dissociation enthalpy (kJ/mol)
trifluoromethyl: Cc1ccc(C(F)(F)F)[nH]1; Cc1c[c]c(C(F)(F)F)[nH]1 + [H]; 503
tert-butyl: Cc1ccc(C(C)(C)C)[nH]1; Cc1c[c]c(C(C)(C)C)[nH]1 + [H]; 497
acetoxy: CC(=O)Oc1ccc(C)[nH]1; CC(=O)Oc1[c]cc(C)[nH]1 + [H]; 505
vinyl: C=Cc1ccc(C)[nH]1; C=Cc1[c]cc(C)[nH]1 + [H]; 499
methylthio: CSc1ccc(C)[nH]1; CSc1[c]cc(C)[nH]1 + [H]; 500
mercapto: Cc1ccc(S)[nH]1; Cc1c[c]c(S)[nH]1 + [H]; 501
acetyl: CC(=O)c1ccc(C)[nH]1; CC(=O)c1[c]cc(C)[nH]1 + [H]; 498
formyl: Cc1ccc(C=O)[nH]1; Cc1c[c]c(C=O)[nH]1 + [H]; 500
methoxy: COc1ccc(C)[nH]1; COc1[c]cc(C)[nH]1 + [H]; 502
phenyl: Cc1ccc(-c2ccccc2)[nH]1; Cc1c[c]c(-c2ccccc2)[nH]1 + [H]; 498
ethynyl: C#Cc1ccc(C)[nH]1; C#Cc1[c]cc(C)[nH]1 + [H]; 502
isopropyl: Cc1ccc(C(C)C)[nH]1; Cc1c[c]c(C(C)C)[nH]1 + [H]; 498

substituent: molecule; product; bond dissociation enthalpy (kJ/mol)
tert-butyl: CC(C)(C)c1cccc(S(=O)(=O)NCCN)c1; CC(C)(C)c1cc[c]c(S(=O)(=O)NCCN)c1 + [H]; 479
methoxy: COc1cccc(S(=O)(=O)NCCN)c1; COc1cc[c]c(S(=O)(=O)NCCN)c1 + [H]; 481
methoxycarbonyl: COC(=O)c1cccc(S(=O)(=O)NCCN)c1; COC(=O)c1cc[c]c(S(=O)(=O)NCCN)c1 + [H]; 479
hydroxy: NCCNS(=O)(=O)c1cccc(O)c1; NCCNS(=O)(=O)c1[c]ccc(O)c1 + [H]; 482
H: NCCNS(=O)(=O)c1ccccc1; NCCNS(=O)(=O)c1[c]cccc1 + [H]; 478
methylthio: CSc1cccc(S(=O)(=O)NCCN)c1; CSc1cc[c]c(S(=O)(=O)NCCN)c1 + [H]; 482
hydroxymethyl: NCCNS(=O)(=O)c1cccc(CO)c1; NCCNS(=O)(=O)c1[c]ccc(CO)c1 + [H]; 479
acetoxy: CC(=O)Oc1cccc(S(=O)(=O)NCCN)c1; CC(=O)Oc1cc[c]c(S(=O)(=O)NCCN)c1 + [H]; 484
aminomethyl: NCCNS(=O)(=O)c1cccc(CN)c1; NCCNS(=O)(=O)c1[c]ccc(CN)c1 + [H]; 479
methyl: Cc1cccc(S(=O)(=O)NCCN)c1; Cc1cc[c]c(S(=O)(=O)NCCN)c1 + [H]; 479
nitro: NCCNS(=O)(=O)c1cccc([N+](=O)[O-])c1; NCCNS(=O)(=O)c1[c]ccc([N+](=O)[O-])c1 + [H]; 481
chloro: NCCNS(=O)(=O)c1cccc(Cl)c1; NCCNS(=O)(=O)c1[c]ccc(Cl)c1 + [H]; 482

Deprotonation enthalpy

substituent: molecule; product; deprotonation enthalpy (kJ/mol)
carboxy: C=CCC#CCC(=O)O; C=CCC#C[CH-]C(=O)O; 1471
methoxycarbonyl: C=CCC#CCC(=O)OC; C=CCC#C[CH-]C(=O)OC; 1482
carbamoyl: C=CCC#CCC(N)=O; C=CCC#C[CH-]C(N)=O; 1494
cyano: C=CCC#CCC#N; C=CCC#C[CH-]C#N; 1471
methylsulfonyl: C=CCC#CCS(C)(=O)=O; C=CCC#C[CH-]S(C)(=O)=O; 1471
acetyl: C=CCC#CCC(C)=O; C=CCC#C[CH-]C(C)=O; 1468
nitro: C=CCC#CC[N+](=O)[O-]; C=CCC#C[CH-][N+](=O)[O-]; 1425
formyl: C=CCC#CCC=O; C=CCC#C[CH-]C=O; 1454